Dissociation curves of COC[SiH2]OC and c1ccsc1 (thiophene), Si···C, computed (gas phase, molecules kept rigid in the shapes that they have in contact, zero with the same shapes far apart, ±0.1 kcal/mol)

distance (Å)  energy (kcal/mol)
3.12          -1.9
3.32          -3.2
3.52          -3.5
3.72          -3.3
3.92          -2.9
4.22          -2.2
4.52          -1.6
5.02          -0.9
5.52          -0.5
6.52          -0.2
7.52          0.0
9.52          0.0